Calculated electron affinities of radicals (gas phase, 298.15 K, ±1.9 kJ/mol)

radical: anion; electron affinity (kJ/mol)
- OCC1=C(O)[N]C=C1: OCc1cc[n-]c1O; 202.0
- [O]c1[nH]ccc1CO: [O-]c1[nH]ccc1CO; 166.7